# Vibrations, calculated (gas phase, harmonic)

## CN(C)c1ccc(OC2CCNCC2)nc1C(=O)O, C13H19N3O3

Frequencies (harmonic, cm-1): 25, 40, 50, 60, 91, 105, 125, 150, 164, 208, 230, 236, 250, 279, 296, 317, 347, 365, 388, 398, 439, 454, 475, 484, 506, 553, 569, 602, 620, 668, 742, 751, 756, 765, 791, 814, 818, 837, 846, 916, 931, 958, 976, 980, 982, 1013, 1029, 1083, 1092, 1096, 1119, 1129, 1141, 1155, 1164, 1183, 1195, 1202, 1207, 1255, 1263, 1286, 1298, 1317, 1335, 1362, 1364, 1370, 1388, 1393, 1401, 1410, 1416, 1436, 1453, 1474, 1479, 1490, 1493, 1498, 1502, 1502, 1506, 1508, 1518, 1544, 1601, 1658, 1819, 2963, 2994, 3026, 3029, 3032, 3034, 3047, 3086, 3090, 3095, 3098, 3100, 3103, 3133, 3174, 3209, 3224, 3510, 3592
Zero-point energy: 201.6 kcal/mol
Entropy at 298.15 K (vibrations below 60 cm^-1 counted as 60): 566.3 J/(mol K)
Rotational constants (GHz): 0.823, 0.192, 0.166

## CO[C@@]1(B(O)O)C[C@@H](NN)CS[C@@]1(C(=O)CF)P(C)C, C10H21BFN2O4PS

Frequencies (harmonic, cm-1): 18, 38, 58, 73, 79, 96, 108, 129, 133, 144, 152, 178, 180, 194, 205, 213, 225, 235, 244, 256, 263, 274, 287, 298, 317, 321, 328, 333, 362, 385, 406, 422, 426, 434, 499, 538, 557, 564, 608, 660, 689, 726, 735, 763, 769, 808, 817, 839, 845, 861, 888, 913, 933, 944, 956, 974, 985, 1014, 1025, 1043, 1064, 1095, 1104, 1126, 1143, 1158, 1182, 1187, 1193, 1203, 1241, 1267, 1278, 1282, 1312, 1314, 1322, 1333, 1373, 1387, 1396, 1408, 1414, 1461, 1464, 1468, 1469, 1482, 1484, 1486, 1500, 1505, 1507, 1511, 1676, 1748, 2999, 3033, 3034, 3035, 3036, 3073, 3094, 3102, 3111, 3113, 3114, 3119, 3134, 3147, 3149, 3180, 3452, 3473, 3581, 3860, 3868
Zero-point energy: 207.3 kcal/mol
Entropy at 298.15 K (vibrations below 60 cm^-1 counted as 60): 666.2 J/(mol K)
Rotational constants (GHz): 0.403, 0.255, 0.216

## CO[C@@]1(B(O)O)C[C@@H](NN)CS[C@]1(C(=O)CF)P(C)C, C10H21BFN2O4PS

Frequencies (harmonic, cm-1): 36, 54, 68, 83, 94, 106, 118, 135, 143, 145, 160, 173, 181, 190, 206, 220, 232, 243, 251, 259, 265, 272, 287, 290, 305, 308, 317, 327, 374, 381, 407, 436, 462, 502, 532, 555, 564, 601, 662, 682, 694, 717, 724, 770, 795, 823, 837, 841, 848, 872, 903, 911, 929, 959, 976, 978, 1016, 1029, 1032, 1059, 1068, 1079, 1090, 1119, 1144, 1152, 1160, 1182, 1190, 1200, 1237, 1246, 1266, 1273, 1310, 1322, 1338, 1341, 1387, 1395, 1404, 1408, 1432, 1464, 1466, 1472, 1479, 1480, 1482, 1484, 1495, 1502, 1506, 1522, 1671, 1770, 3005, 3010, 3034, 3036, 3037, 3064, 3075, 3076, 3082, 3119, 3123, 3132, 3134, 3136, 3144, 3154, 3451, 3468, 3587, 3738, 3836
Zero-point energy: 207.7 kcal/mol
Entropy at 298.15 K (vibrations below 60 cm^-1 counted as 60): 656.8 J/(mol K)
Rotational constants (GHz): 0.357, 0.259, 0.230

## O=C/C=C\C=C\CF, C6H7FO

Frequencies (harmonic, cm-1): 67, 92, 122, 168, 215, 230, 330, 399, 430, 653, 677, 745, 843, 945, 980, 1008, 1030, 1032, 1044, 1127, 1170, 1243, 1275, 1287, 1330, 1400, 1426, 1456, 1506, 1640, 1706, 1734, 2970, 3043, 3085, 3150, 3154, 3194, 3210
Zero-point energy: 73.1 kcal/mol
Entropy at 298.15 K (vibrations below 60 cm^-1 counted as 60): 383.5 J/(mol K)
Rotational constants (GHz): 5.036, 0.774, 0.674

## C[S@@](=O)C(=O)CCC(=O)C1CC1, C8H12O3S

Frequencies (harmonic, cm-1): 27, 42, 58, 74, 102, 162, 195, 210, 232, 238, 268, 317, 320, 352, 396, 465, 518, 560, 641, 684, 726, 768, 814, 839, 881, 906, 931, 959, 980, 986, 1001, 1049, 1062, 1097, 1108, 1120, 1123, 1127, 1199, 1217, 1225, 1241, 1329, 1362, 1388, 1438, 1448, 1457, 1459, 1463, 1470, 1501, 1750, 1783, 3047, 3052, 3056, 3090, 3117, 3154, 3156, 3163, 3169, 3192, 3247, 3260
Zero-point energy: 119.8 kcal/mol
Entropy at 298.15 K (vibrations below 60 cm^-1 counted as 60): 484.1 J/(mol K)
Rotational constants (GHz): 1.741, 0.423, 0.403